**Computed conformers (isolated molecules, atoms numbered as in the SMILES, hydrogens last, ±0.4 kJ/mol)**

O=C(Nc1cccc(OCCB(O)O)c1[N+](=O)[O-])c1cnncn1:

conformer: shape | relative energy (kJ/mol)
1: O1-C2-N3-C4 -1°; C2-N3-C4-C5 -18°; C7-C8-O9-C10 4°; C8-O9-C10-C11 178°; O9-C10-C11-B12 -178°; hydrogen bond N3-H···O18 2.01 Å | 0.00
2: O1-C2-N3-C4 -1°; C2-N3-C4-C5 134°; C7-C8-O9-C10 -1°; C8-O9-C10-C11 -180°; O9-C10-C11-B12 -180° | 5.58
3: O1-C2-N3-C4 2°; C2-N3-C4-C5 134°; C7-C8-O9-C10 -10°; C8-O9-C10-C11 -75°; O9-C10-C11-B12 -58°; hydrogen bond O13-H···O17 2.10 Å | 10.17
4: O1-C2-N3-C4 1°; C2-N3-C4-C5 132°; C7-C8-O9-C10 -22°; C8-O9-C10-C11 -163°; O9-C10-C11-B12 47° | 12.49

C=CN1C[C@@H](S(C)(=O)=O)[C@@H]2CCO[C@]21C(=O)OC:

1: C1-C2-N3-C4 -14°; C4-C5-S6-C7 -173°; O13-C14-C15-O16 -140°; C14-C15-O17-C18 174° | 0.00
2: C1-C2-N3-C4 157°; C4-C5-S6-C7 -65°; O13-C14-C15-O16 178°; C14-C15-O17-C18 179° | 0.76
3: C1-C2-N3-C4 -16°; C4-C5-S6-C7 -64°; O13-C14-C15-O16 -16°; C14-C15-O17-C18 -179° | 1.86
4: C1-C2-N3-C4 -16°; C4-C5-S6-C7 65°; O13-C14-C15-O16 -13°; C14-C15-O17-C18 -179° | 5.07

C#CC[C@@](N)(O)CC(C)(C)C:

1: C2-C3-C4-N5 -170°; C3-C4-N5-H15 67°; C3-C4-O6-H17 52°; C3-C4-C7-C8 -162°; C4-C7-C8-C9 -167° | 0.00
2: C2-C3-C4-N5 -60°; C3-C4-N5-H15 57°; C3-C4-O6-H17 -55°; C3-C4-C7-C8 -53°; C4-C7-C8-C9 -46° | 1.98
3: C2-C3-C4-N5 65°; C3-C4-N5-H15 -169°; C3-C4-O6-H17 -79°; C3-C4-C7-C8 -56°; C4-C7-C8-C9 78° | 2.64
4: C2-C3-C4-N5 64°; C3-C4-N5-H15 40°; C3-C4-O6-H17 -160°; C3-C4-C7-C8 -78°; C4-C7-C8-C9 169° | 4.03
5: C2-C3-C4-N5 -173°; C3-C4-N5-H15 61°; C3-C4-O6-H17 54°; C3-C4-C7-C8 172°; C4-C7-C8-C9 -78° | 4.27

CC[C@@](C)(CC(N)=O)c1nnnn1Cc1cc(NN)sn1:

1: C1-C2-C3-C4 57°; C2-C3-C5-C6 74°; C3-C5-C6-N7 -12°; C5-C6-N7-H32 178°; C2-C3-C9-N10 -24°; hydrogen bond N7-H···N10 2.04 Å | 0.00
2: C1-C2-C3-C4 -66°; C2-C3-C5-C6 66°; C3-C5-C6-N7 110°; C5-C6-N7-H32 -21°; C2-C3-C9-N10 -161°; hydrogen bond N19-H···O8 2.11 Å | 12.63
3: C1-C2-C3-C4 158°; C2-C3-C5-C6 46°; C3-C5-C6-N7 90°; C5-C6-N7-H32 -14°; C2-C3-C9-N10 -128°; hydrogen bond N7-H···N10 2.12 Å | 18.05
4: C1-C2-C3-C4 54°; C2-C3-C5-C6 -76°; C3-C5-C6-N7 -102°; C5-C6-N7-H32 8°; C2-C3-C9-N10 -22° | 25.07
5: C1-C2-C3-C4 -59°; C2-C3-C5-C6 171°; C3-C5-C6-N7 -97°; C5-C6-N7-H32 165°; C2-C3-C9-N10 -55° | 28.47

C=CCCOC(=O)OCc1ccc(Cl)cc1:

1: C1-C2-C3-C4 112°; C2-C3-C4-O5 -62°; C3-C4-O5-C6 94°; C4-O5-C6-O7 11°; O5-C6-O8-C9 173° | 0.00
2: C1-C2-C3-C4 -115°; C2-C3-C4-O5 49°; C3-C4-O5-C6 68°; C4-O5-C6-O7 8°; O5-C6-O8-C9 169° | 2.40
3: C1-C2-C3-C4 -112°; C2-C3-C4-O5 -179°; C3-C4-O5-C6 82°; C4-O5-C6-O7 2°; O5-C6-O8-C9 -176° | 5.33
4: C1-C2-C3-C4 115°; C2-C3-C4-O5 172°; C3-C4-O5-C6 82°; C4-O5-C6-O7 1°; O5-C6-O8-C9 -176° | 5.81

NNc1cc(S)cc(C(F)(F)F)c1:

1: H14-N1-N2-C3 -36°; N1-N2-C3-C4 -24°; C4-C5-S6-H18 179°; C7-C8-C9-F10 -36° | 0.00
2: H14-N1-N2-C3 -35°; N1-N2-C3-C4 159°; C4-C5-S6-H18 3°; C7-C8-C9-F10 92° | 0.68
3: H14-N1-N2-C3 94°; N1-N2-C3-C4 22°; C4-C5-S6-H18 2°; C7-C8-C9-F10 86° | 2.28
4: H14-N1-N2-C3 94°; N1-N2-C3-C4 -161°; C4-C5-S6-H18 176°; C7-C8-C9-F10 -20° | 2.76
5: H14-N1-N2-C3 94°; N1-N2-C3-C4 -161°; C4-C5-S6-H18 -6°; C7-C8-C9-F10 97° | 3.90